Effects of one substituent (calculated, isolated molecules, 298.15 K, ±3 kJ/mol)

Bond dissociation enthalpy:

{"substituent": "H", "molecule": "O=C(O)c1ccc2cc[nH]c2c1", "product": "O=C(O)c1ccc2c[c][nH]c2c1 + [H]", "bond_dissociation_enthalpy_kj_per_mol": 498.7}
{"substituent": "formyl", "molecule": "O=Cc1c[nH]c2cc(C(=O)O)ccc12", "product": "O=Cc1[c][nH]c2cc(C(=O)O)ccc12 + [H]", "bond_dissociation_enthalpy_kj_per_mol": 500.1}
{"substituent": "mercapto", "molecule": "O=C(O)c1ccc2c(S)c[nH]c2c1", "product": "O=C(O)c1ccc2c(S)[c][nH]c2c1 + [H]", "bond_dissociation_enthalpy_kj_per_mol": 502.9}
{"substituent": "methylsulfonyl", "molecule": "CS(=O)(=O)c1c[nH]c2cc(C(=O)O)ccc12", "product": "CS(=O)(=O)c1[c][nH]c2cc(C(=O)O)ccc12 + [H]", "bond_dissociation_enthalpy_kj_per_mol": 508.5}
{"substituent": "nitro", "molecule": "O=C(O)c1ccc2c([N+](=O)[O-])c[nH]c2c1", "product": "O=C(O)c1ccc2c([N+](=O)[O-])[c][nH]c2c1 + [H]", "bond_dissociation_enthalpy_kj_per_mol": 510.6}

{"substituent": "allyl", "molecule": "C=CCCN(C)C(=O)CP(C)C", "product": "C=CCC[N]C(=O)CP(C)C + [CH3]", "bond_dissociation_enthalpy_kj_per_mol": 370.3}
{"substituent": "trifluoromethyl", "molecule": "CN(CC(F)(F)F)C(=O)CP(C)C", "product": "[CH3] + CP(C)CC(=O)[N]CC(F)(F)F", "bond_dissociation_enthalpy_kj_per_mol": 373.5}
{"substituent": "acetyl", "molecule": "CC(=O)CN(C)C(=O)CP(C)C", "product": "CC(=O)C[N]C(=O)CP(C)C + [CH3]", "bond_dissociation_enthalpy_kj_per_mol": 375.2}
{"substituent": "ethynyl", "molecule": "C#CCN(C)C(=O)CP(C)C", "product": "C#CC[N]C(=O)CP(C)C + [CH3]", "bond_dissociation_enthalpy_kj_per_mol": 375.5}
{"substituent": "nitro", "molecule": "CN(C[N+](=O)[O-])C(=O)CP(C)C", "product": "[CH3] + CP(C)CC(=O)[N]C[N+](=O)[O-]", "bond_dissociation_enthalpy_kj_per_mol": 387.1}

Hydration of the carbonyl group with O:

{"substituent": "trifluoromethyl", "molecule": "O=C(CCl)c1cccc(C(F)(F)F)c1", "product": "OC(O)(CCl)c1cccc(C(F)(F)F)c1", "reaction_enthalpy_kj_per_mol": -31.6}
{"substituent": "acetoxy", "molecule": "CC(=O)Oc1cccc(C(=O)CCl)c1", "product": "CC(=O)Oc1cccc(C(O)(O)CCl)c1", "reaction_enthalpy_kj_per_mol": -30.1}
{"substituent": "H", "molecule": "O=C(CCl)c1ccccc1", "product": "OC(O)(CCl)c1ccccc1", "reaction_enthalpy_kj_per_mol": -29.2}
{"substituent": "amino", "molecule": "Nc1cccc(C(=O)CCl)c1", "product": "Nc1cccc(C(O)(O)CCl)c1", "reaction_enthalpy_kj_per_mol": -28.9}
{"substituent": "benzyl", "molecule": "O=C(CCl)c1cccc(Cc2ccccc2)c1", "product": "OC(O)(CCl)c1cccc(Cc2ccccc2)c1", "reaction_enthalpy_kj_per_mol": -28.0}